Binding of pairs of molecules, calculated (isolated molecules, best geometry found, against the relaxed molecules far apart, from a machine-learned potential, ±0.004 eV)

{"pair": "C=C/C=N/CF with CCl", "binding_energy_ev": 0.136, "closest_contact": "F···H 2.53 Å"}
{"pair": "C=C=CF with CC#N", "binding_energy_ev": 0.183, "closest_contact": "F···H 2.43 Å"}
{"pair": "CCCSC with CSC", "binding_energy_ev": 0.187, "closest_contact": "H···H 2.72 Å"}
{"pair": "C[S@@](=O)C1=CC1 with COC", "binding_energy_ev": 0.207, "closest_contact": "O···H 2.63 Å"}
{"pair": "O=[N+]([O-])CCF with CBr", "binding_energy_ev": 0.217, "closest_contact": "O···H 2.55 Å"}
{"pair": "CC(=O)O with FC(F)F", "binding_energy_ev": 0.235, "closest_contact": "H···F 2.03 Å"}
{"pair": "C=C(C)[C@@H](C)O with CN(C)C", "binding_energy_ev": 0.360, "closest_contact": "H···N 1.86 Å"}
{"pair": "Fc1cc[nH]n1 with CNC(C)=O", "binding_energy_ev": 0.593, "closest_contact": "H···O 1.77 Å"}

17
C=C/C=N/CF and CCl, binding energy 0.136 eV
C 0.7369 0.6604 -2.4409
C -0.3297 1.0398 -1.7291
C -0.3527 0.9274 -0.2773
N -1.3905 1.2638 0.3835
C -1.3909 1.1306 1.7967
F -0.2375 0.5555 2.3279
H 1.6139 0.2564 -1.9516
H 0.7543 0.7407 -3.5176
H -1.2187 1.4389 -2.1994
H 0.5464 0.5443 0.2049
H -2.2251 0.4961 2.0912
H -1.4936 2.1164 2.2474
C 0.8584 -2.2909 0.6468
Cl 2.4685 -1.6338 0.2612
H 0.2330 -2.1939 -0.2336
H 0.9771 -3.3330 0.9183
H 0.4501 -1.7187 1.4716

13
C=C=CF and CC#N, binding energy 0.183 eV
C 0.1022 0.5460 -2.2290
C 0.6231 1.0684 -1.1504
C 1.1110 1.6212 -0.0760
F 1.9700 0.9559 0.7376
H -0.8273 -0.0065 -2.1789
H 0.5946 0.6497 -3.1868
H 0.8972 2.6194 0.2696
C -0.4405 -1.2351 1.6924
C -1.3387 -1.2596 0.5443
N -2.0456 -1.2791 -0.3697
H -0.8212 -0.5452 2.4409
H -0.3719 -2.2289 2.1265
H 0.5470 -0.9061 1.3796

24
CCCSC and CSC, binding energy 0.187 eV
C 2.2738 -0.2126 -0.0859
C 1.8145 0.3789 1.2380
C 0.3285 0.7148 1.2591
S -0.7816 -0.7059 1.1183
C -0.5197 -1.4652 2.7297
H 2.0731 0.4822 -0.9026
H 3.3424 -0.4218 -0.0714
H 1.7467 -1.1415 -0.2999
H 2.3639 1.3025 1.4365
H 2.0533 -0.3012 2.0581
H 0.0627 1.2553 2.1688
H 0.0767 1.3462 0.4054
H -1.2100 -2.3017 2.8047
H 0.4960 -1.8384 2.8372
H -0.7381 -0.7534 3.5240
C -2.4973 1.1886 -1.7600
S -0.8296 1.3845 -2.4086
C -0.4558 -0.3451 -2.7372
H -3.1528 0.7565 -2.5138
H -2.8609 2.1803 -1.5014
H -2.4948 0.5654 -0.8674
H 0.5549 -0.3864 -3.1369
H -0.5003 -0.9306 -1.8202
H -1.1457 -0.7515 -3.4745